**Calculated geometry (gas phase, Å, at the energy minimum)**

O=C(CF)CCC(=O)c1ccc(C(F)(F)F)cc1, C12H10F4O2

28
O=C(CF)CCC(=O)c1ccc(C(F)(F)F)cc1
O 1.1989 -1.0388 -1.0827
C -1.3207 0.5811 2.6289
C 0.6765 -0.0907 -0.5328
H -0.8500 -2.7661 2.9197
H 1.2617 1.9559 -0.4058
C 1.5131 0.0208 -4.7005
C 1.5251 1.2776 -2.4379
F -3.4238 -1.2271 4.1993
H 1.6488 -1.0543 -4.5812
C -0.0604 -0.2736 0.7556
H -1.7793 1.4067 3.1525
C -0.7955 -1.7744 2.4956
C -0.1349 -1.5578 1.2974
F 2.7573 0.6137 -4.8039
H 1.6991 2.2912 -2.8065
F -1.6298 -1.9645 5.1286
C -1.3839 -0.7009 3.1595
C -0.6584 0.7925 1.4260
C 0.7504 0.5389 -3.5006
H -0.6131 1.7918 1.0187
H 0.3340 -2.3717 0.7643
F -2.1172 0.1319 5.2350
H -0.2421 1.6816 -1.2722
H 2.5043 0.8154 -2.3284
C 0.7694 1.2997 -1.1261
H 0.9474 0.2222 -5.6070
C -2.1364 -0.9400 4.4366
O -0.4405 0.3393 -3.4321

Rotational constants (GHz): 1.525, 0.131, 0.129

O=C(CO)CCC(=O)C(F)F, C6H8F2O3

19
O=C(CO)CCC(=O)C(F)F
F 3.5684 -0.0422 1.3473
H -0.8785 0.4684 1.4801
C 1.4495 -0.5014 0.4585
H 1.1870 1.2808 -0.6423
H -0.9543 1.9490 0.5379
O 0.7645 -1.4718 0.6769
C -0.5917 0.9187 0.5300
C -2.6636 -0.3760 -0.3027
F 3.3836 -0.0948 -0.8296
H 3.2451 -1.7277 0.3180
H 1.4222 1.5219 1.0772
H -2.5222 -1.1596 0.4504
O -3.2650 -0.8816 -1.4571
C -1.3047 0.2078 -0.5943
H -2.5926 -0.8215 -2.1484
C 0.9121 0.8982 0.3413
O -0.8293 0.1110 -1.7054
C 2.9602 -0.6786 0.3142
H -3.2908 0.3995 0.1482

Rotational constants (GHz): 2.629, 0.489, 0.479

O=C(CO)CCC(=O)c1ccc(Cl)cc1, C11H11ClO3

26
O=C(CO)CCC(=O)c1ccc(Cl)cc1
O -3.2050 -1.8507 3.1405
C 1.4933 2.1352 0.0953
C 0.4158 -0.0971 0.1806
O -2.6613 -1.1218 0.6593
H -1.9300 -3.3824 2.6370
C -0.1169 -1.3037 -0.5645
H 1.4417 2.1870 -3.7702
H 0.5317 0.2423 -2.5532
H 0.6739 -1.7097 -1.1980
H 2.4203 4.0715 -0.0569
O 0.3987 -0.0697 1.3962
C 2.0061 3.2266 -0.5862
C 1.4532 2.1600 -2.6910
C 0.9446 1.0703 -1.9956
H 0.1468 -2.6474 1.1111
H 1.4956 2.1073 1.1753
Cl 2.6142 4.5869 -2.8340
C -1.8321 -1.8467 1.1681
H -3.5988 -1.2820 2.4656
C 1.9799 3.2276 -1.9773
C 0.9597 1.0484 -0.6010
C -0.6296 -2.3496 0.4076
H -0.9451 -3.2428 -0.1361
H -1.1381 -1.8905 3.1521
C -1.9947 -2.2901 2.5984
H -0.9239 -0.9791 -1.2233

Rotational constants (GHz): 1.767, 0.184, 0.178

O=C(Cl)CCC(=O)C(F)F, C5H5ClF2O2

15
O=C(Cl)CCC(=O)C(F)F
O 0.6101 -1.5591 -0.5106
C 0.7773 -0.3657 -0.5605
C 1.7076 0.2123 -1.6259
O -2.3376 -0.3604 -0.4859
H -0.3505 1.3892 -0.1919
H -0.3404 -0.9128 1.8508
H 0.9558 1.1106 0.9387
C -0.8065 -0.0663 1.3498
F 2.7664 0.7920 -1.0052
C 0.1496 0.6168 0.3929
H -1.1451 0.6191 2.1272
F 1.0646 1.1782 -2.3204
C -2.0333 -0.5683 0.6399
Cl -3.0812 -1.5300 1.7095
H 2.0632 -0.5556 -2.3084

Rotational constants (GHz): 2.969, 0.483, 0.469

O=C(Cl)CCC(=O)C1CC1, C7H9ClO2

19
O=C(Cl)CCC(=O)C1CC1
H 0.6797 -1.0074 -1.7436
H 2.4193 0.7156 -0.9744
H 0.0089 -1.8355 2.3234
Cl 2.4474 3.5146 -1.2156
C -1.0161 -1.0854 0.5256
H -0.5138 0.2748 -1.7734
O 0.0102 2.7018 -0.8389
H -1.4194 -2.8597 1.7946
H 1.8101 1.0098 -2.5942
C 1.0989 2.3483 -1.1433
H -1.3901 0.2011 2.2748
O 0.9002 0.2050 1.0166
C -0.9332 -1.8972 1.8004
C 0.4181 -0.0423 -1.3035
C -1.7734 -0.6739 1.7729
H -1.5890 -1.4890 -0.2960
C 1.5248 0.9637 -1.5423
H -2.8460 -0.7807 1.7439
C 0.1637 -0.2639 0.1730

Rotational constants (GHz): 3.092, 0.500, 0.489

O=C(Cl)CCC(=O)CCl, C5H6Cl2O2

15
O=C(Cl)CCC(=O)CCl
H 0.6222 -1.1186 -0.6677
C 0.6002 -0.5058 0.2332
H 1.1751 2.5033 -1.4176
C 1.0812 1.4238 -1.4393
Cl 2.6925 0.7161 -1.7060
O -2.0436 -0.6607 -0.6436
C -1.8347 -0.9327 0.4919
H 0.4493 1.1193 -2.2719
C 0.4428 0.9472 -0.1521
C -0.4987 -0.9457 1.1794
H -0.5695 -0.2887 2.0452
O -0.2015 1.7239 0.5128
Cl -3.1621 -1.4064 1.5755
H -0.3301 -1.9554 1.5533
H 1.5769 -0.6195 0.7070

Rotational constants (GHz): 3.294, 0.455, 0.447